**Conformers, computed (isolated molecules, atoms numbered as in the SMILES, hydrogens last, machine-learned potential, ±0.4 kJ/mol)**

O=C(CB(O)O)OCc1ccc(Cl)cc1:

conformer	shape	relative energy (kJ/mol)
1	O1-C2-C3-B4 -33°; C2-C3-B4-O5 -162°; C3-B4-O5-H18 -178°; C3-B4-O6-H19 -2°; O1-C2-O7-C8 -2°; hydrogen bond O6-H···O1 1.92 Å	0.0
2	O1-C2-C3-B4 36°; C2-C3-B4-O5 -22°; C3-B4-O5-H18 2°; C3-B4-O6-H19 178°; O1-C2-O7-C8 0°; hydrogen bond O5-H···O1 1.93 Å	3.3
3	O1-C2-C3-B4 -94°; C2-C3-B4-O5 178°; C3-B4-O5-H18 0°; C3-B4-O6-H19 180°; O1-C2-O7-C8 2°	19.6
4	O1-C2-C3-B4 -93°; C2-C3-B4-O5 171°; C3-B4-O5-H18 -2°; C3-B4-O6-H19 180°; O1-C2-O7-C8 4°	21.9

CSCOC(=O)CC(F)F:

conformer	shape	relative energy (kJ/mol)
1	C1-S2-C3-O4 73°; S2-C3-O4-C5 -103°; C3-O4-C5-O6 -5°; O4-C5-C7-C8 -54°; C5-C7-C8-F9 -59°	0.0
2	C1-S2-C3-O4 89°; S2-C3-O4-C5 -91°; C3-O4-C5-O6 0°; O4-C5-C7-C8 143°; C5-C7-C8-F9 174°	0.2
3	C1-S2-C3-O4 -70°; S2-C3-O4-C5 -177°; C3-O4-C5-O6 0°; O4-C5-C7-C8 147°; C5-C7-C8-F9 -69°	2.4
4	C1-S2-C3-O4 -69°; S2-C3-O4-C5 -173°; C3-O4-C5-O6 0°; O4-C5-C7-C8 156°; C5-C7-C8-F9 172°	2.6
5	C1-S2-C3-O4 70°; S2-C3-O4-C5 178°; C3-O4-C5-O6 -1°; O4-C5-C7-C8 154°; C5-C7-C8-F9 -71°	3.1

O=C(N[C@H]1CC[C@H]2OCCCC[C@H]2NO1)c1ncsn1:

conformer	shape	relative energy (kJ/mol)
1	O1-C2-N3-C4 -7°; C2-N3-C4-C5 154°; O1-C2-C16-N17 179°	0.0
2	O1-C2-N3-C4 -5°; C2-N3-C4-C5 109°; O1-C2-C16-N17 -5°	7.6
3	O1-C2-N3-C4 -8°; C2-N3-C4-C5 147°; O1-C2-C16-N17 178°	9.3
4	O1-C2-N3-C4 10°; C2-N3-C4-C5 -56°; O1-C2-C16-N17 -176°; hydrogen bond N3-H···N17 2.19 Å	17.0
5	O1-C2-N3-C4 10°; C2-N3-C4-C5 -54°; O1-C2-C16-N17 7°	18.0

O=C(N[C@H]1CC[C@@H]2OCCCC[C@@H]2NO1)c1ncsn1:

conformer	shape	relative energy (kJ/mol)
1	O1-C2-N3-C4 -9°; C2-N3-C4-C5 146°; O1-C2-C16-N17 177°	0.0
2	O1-C2-N3-C4 2°; C2-N3-C4-C5 -57°; O1-C2-C16-N17 4°; hydrogen bond N14-H···O1 2.03 Å	10.8
3	O1-C2-N3-C4 -6°; C2-N3-C4-C5 82°; O1-C2-C16-N17 180°	14.1
4	O1-C2-N3-C4 -13°; C2-N3-C4-C5 144°; O1-C2-C16-N17 -3°	16.2

CC(=O)CC#CCC(C)C:

conformer	shape	relative energy (kJ/mol)
1	C1-C2-C4-C5 -37°; C6-C7-C8-C9 -174°	0.0
2	C1-C2-C4-C5 -37°; C6-C7-C8-C9 64°	0.3
3	C1-C2-C4-C5 -50°; C6-C7-C8-C9 -62°	0.9
4	C1-C2-C4-C5 -39°; C6-C7-C8-C9 176°	1.0
5	C1-C2-C4-C5 -45°; C6-C7-C8-C9 -176°	1.2

C#CCC(=O)SCO:

conformer	shape	relative energy (kJ/mol)
1	C2-C3-C4-O5 24°; C3-C4-S6-C7 -173°; C4-S6-C7-O8 -68°; S6-C7-O8-H14 71°; hydrogen bond O8-H···O5 2.15 Å	0.0
2	C2-C3-C4-O5 -92°; C3-C4-S6-C7 -175°; C4-S6-C7-O8 -67°; S6-C7-O8-H14 71°; hydrogen bond O8-H···O5 2.14 Å	0.1
3	C2-C3-C4-O5 -2°; C3-C4-S6-C7 -178°; C4-S6-C7-O8 -67°; S6-C7-O8-H14 71°; hydrogen bond O8-H···O5 2.16 Å	0.3
4	C2-C3-C4-O5 -95°; C3-C4-S6-C7 179°; C4-S6-C7-O8 67°; S6-C7-O8-H14 -71°; hydrogen bond O8-H···O5 2.17 Å	0.8
5	C2-C3-C4-O5 -55°; C3-C4-S6-C7 -180°; C4-S6-C7-O8 -66°; S6-C7-O8-H14 71°; hydrogen bond O8-H···O5 2.14 Å	0.9